Computed isomers (isolated molecules, 298.15 K, from a machine-learned potential, ±0.011 eV)

C13H17NO

isomer: ΔH relative to the lowest isomer listed (eV)
Nc1ccc([C@@H]2C=CCC[C@H]2CO)cc1: 0.000
Nc1ccc([C@@H]2C=CCC[C@@H]2CO)cc1: 0.024

C4H2BrN3O2S

O=C(O/C=C\Br)c1nnns1: 0.000
O=C(O/C=C/Br)c1nnns1: 0.035

C7H5BrS

BrC=C=Cc1cccs1: 0.000
BrC#CCc1cccs1: 0.432
BrC1=C[C@@H]1c1cccs1: 0.901